**Isomers, calculated (isolated molecules, 298.15 K)**

**C14H16O (±3 kJ/mol)**

isomer: enthalpy above the lowest of these (kJ/mol)
C=CC/C=C/c1cccc(CC(C)=O)c1: 0.0
C=CCc1cccc(/C=C/CC(C)=O)c1: 1.1
CC(=O)c1cccc(/C=C/CC2CC2)c1: 19.8
CC(=O)C/C=C/c1cccc(C2CC2)c1: 27.0
C#CCC(=O)c1cccc(C(C)(C)C)c1: 53.1
O=C(CC1CC1)c1cccc(C2CC2)c1: 64.4
C(=C\C1CCC1)/c1cccc([C@H]2CO2)c1: 135.1
C(=C\[C@H]1CO1)/c1cccc(C2CCC2)c1: 138.2

**C10H17NOS (±1 kJ/mol)**

CC(=O)[C@]12CCCN[C@@H]1CCSC2: 0.0
CC(=O)[C@]12CCCN[C@H]1CCSC2: 8.8

**C4H7F2NS (±0.8 kJ/mol)**

CS[N@]1C[C@H]1C(F)F: 0.0
CS[N@]1C[C@@H]1C(F)F: 8.7

**C12H13NS2 (±3 kJ/mol)**

Nc1ccc(CSCc2cccs2)cc1: 0.0
CSc1ccccc1CSc1ccc[nH]1: 20.0
C=C(C)CSSCc1ccc(C#N)cc1: 38.2
C=CCCSSCc1ccc(C#N)cc1: 54.9
N#Cc1ccc(CSSCC2CC2)cc1: 78.7

**C15H11N5O2S (±4 kJ/mol)**

O=S(=O)(Nc1ccc2ncncc2c1)c1c[nH]c2cccnc12: 0.0
C=Cc1cnncc1S(=O)(=O)c1cc2ncncc2c(C=C)n1: 285.7

**C14H17NO (±1.1 kJ/mol)**

CC(=O)Nc1cccc(/C=C/C2CCC2)c1: 0.0
CC(=O)Nc1cccc(/C=C\C2CCC2)c1: 4.0

**C6H7NO3S (±2 kJ/mol)**

O=C(O)N(CO)c1cccs1: 0.0
CS(=O)(=O)c1cccnc1O: 51.6
CS(=O)(=O)c1ccnc(O)c1: 53.8
CS(=O)(=O)Oc1ccccn1 (2-methylsulfonyloxypyridine): 55.0
CS(=O)(=O)c1cc[nH]c(=O)c1: 58.0
CSN(C(=O)O)c1ccco1: 80.5
CON(C(=O)O)c1cccs1: 188.9
C=C/C=C(/C(=O)SC)[N+](=O)[O-]: 397.8

**C7H8N2O2S (±2 kJ/mol)**

CC(=O)Nc1scnc1C(C)=O: 0.0
CSc1nc(C)ncc1C(=O)O: 0.5
CC(=O)Nc1csc(C(C)=O)n1: 7.4
CSc1cnc(OC(C)=O)nc1: 64.8
CSc1cnc(OC(C)=O)cn1: 75.3
C[S@](=O)c1cccnc1C(N)=O: 80.8
COC(=O)c1cnc(SC)cn1: 91.6
S=C(Nc1ccco1)N[C@H]1CO1: 248.3
O/N=C\[C@H]1CCc2ocnc2S1: 262.7
O=[N+]([O-])CNc1cccc(S)c1: 326.5
O=[N+]([O-])c1cccc(NCS)c1: 333.0
CSCc1cc([N+](=O)[O-])ccn1: 343.6